Calculated conformers (isolated molecules, atoms numbered as in the SMILES, hydrogens last, ±0.1 kcal/mol)

CC(=O)CCc1cccc(O)c1:

{"conformer": "1", "shape": "C1-C2-C4-C5 158°; C2-C4-C5-C6 -73°; C4-C5-C6-C7 -85°; C9-C10-O11-H23 179°", "delta_e_kcal_per_mol": 0.00}
{"conformer": "2", "shape": "C1-C2-C4-C5 -154°; C2-C4-C5-C6 72°; C4-C5-C6-C7 -95°; C9-C10-O11-H23 0°", "delta_e_kcal_per_mol": 0.59}
{"conformer": "3", "shape": "C1-C2-C4-C5 178°; C2-C4-C5-C6 180°; C4-C5-C6-C7 -93°; C9-C10-O11-H23 -1°", "delta_e_kcal_per_mol": 0.83}
{"conformer": "4", "shape": "C1-C2-C4-C5 179°; C2-C4-C5-C6 180°; C4-C5-C6-C7 85°; C9-C10-O11-H23 179°", "delta_e_kcal_per_mol": 0.92}
{"conformer": "5", "shape": "C1-C2-C4-C5 -121°; C2-C4-C5-C6 66°; C4-C5-C6-C7 -92°; C9-C10-O11-H23 -180°", "delta_e_kcal_per_mol": 0.92}

CC(=O)CCc1cccc(S)c1:

{"conformer": "1", "shape": "C1-C2-C4-C5 -161°; C2-C4-C5-C6 73°; C4-C5-C6-C7 86°; C9-C10-S11-H23 -173°", "delta_e_kcal_per_mol": 0.00}
{"conformer": "2", "shape": "C1-C2-C4-C5 156°; C2-C4-C5-C6 -72°; C4-C5-C6-C7 -85°; C9-C10-S11-H23 178°", "delta_e_kcal_per_mol": 0.01}
{"conformer": "3", "shape": "C1-C2-C4-C5 158°; C2-C4-C5-C6 -73°; C4-C5-C6-C7 95°; C9-C10-S11-H23 -2°", "delta_e_kcal_per_mol": 0.29}